Calculated conformers of O=S(=O)(N[C@H]1CCCO1)[C@@H]1CCCCC[C@H]2CCCC[C@@H]21 (isolated molecules, atoms numbered as in the SMILES, hydrogens last, machine-learned potential, ±0.4 kJ/mol)

| conformer | shape | ΔE (kJ/mol) |
| --- | --- | --- |
| 1 | O1-S2-N4-C5 -12°; S2-N4-C5-C6 87°; O1-S2-C10-C11 76°; C15 on C16 equatorial; C10 on C21 equatorial | 0.00 |
| 2 | O1-S2-N4-C5 -155°; S2-N4-C5-C6 101°; O1-S2-C10-C11 66°; C15 on C16 equatorial; C10 on C21 equatorial | 1.37 |
| 3 | O1-S2-N4-C5 -115°; S2-N4-C5-C6 -67°; O1-S2-C10-C11 178°; C15 on C16 equatorial; C10 on C21 equatorial | 1.76 |
| 4 | O1-S2-N4-C5 -139°; S2-N4-C5-C6 89°; O1-S2-C10-C11 -177°; C15 on C16 equatorial; C10 on C21 equatorial | 7.20 |
| 5 | O1-S2-N4-C5 -75°; S2-N4-C5-C6 -41°; O1-S2-C10-C11 176°; C15 on C16 equatorial; C10 on C21 equatorial | 9.39 |